Calculated effects of one substituent (isolated molecules, 298.15 K)

Deprotonation enthalpy (±2 kJ/mol)

substituent,molecule,product,deprotonation enthalpy (kJ/mol)
carboxy,COC(O)CC(=O)O,COC([O-])CC(=O)O,1462
cyano,COC(O)CC#N,COC([O-])CC#N,1470
hydroxymethyl,COC(O)CCO,COC([O-])CCO,1476
trifluoromethoxy,COC(O)COC(F)(F)F,COC([O-])COC(F)(F)F,1479
4-(trifluoromethyl)phenyl,COC(O)Cc1ccc(C(F)(F)F)cc1,COC([O-])Cc1ccc(C(F)(F)F)cc1,1483
4-pyridyl,COC(O)Cc1ccncc1,COC([O-])Cc1ccncc1,1488
chloromethyl,COC(O)CCCl,COC([O-])CCCl,1494
2-thienyl,COC(O)Cc1cccs1,COC([O-])Cc1cccs1,1503
fluoromethyl,COC(O)CCF,COC([O-])CCF,1505
silyl,COC(O)C[SiH3],COC([O-])C[SiH3],1506
propargyl,C#CCCC(O)OC,C#CCCC([O-])OC,1506
isopropenyl,C=C(C)CC(O)OC,C=C(C)CC([O-])OC,1514
methoxy,COCC(O)OC,COCC([O-])OC,1515
4-aminophenyl,COC(O)Cc1ccc(N)cc1,COC([O-])Cc1ccc(N)cc1,1516
vinyl,C=CCC(O)OC,C=CCC([O-])OC,1519
aminomethyl,COC(O)CCN,COC([O-])CCN,1519
amino,COC(O)CN,COC([O-])CN,1521
ethyl,CCCC(O)OC,CCCC([O-])OC,1525
cyclopropyl,COC(O)CC1CC1,COC([O-])CC1CC1,1525
methyl,CCC(O)OC,CCC([O-])OC,1528

Oxidation of the sulfur atom with hydrogen peroxide with OO (±3 kJ/mol)

substituent,molecule,product,reaction enthalpy (kJ/mol)
carbamoyl,NC(=O)CSCC(F)(F)F,NC(=O)CS(=O)CC(F)(F)F + O,-212
hydroxymethyl,OCCSCC(F)(F)F,O=S(CCO)CC(F)(F)F + O,-208
mercapto,FC(F)(F)CSCS,O=S(CS)CC(F)(F)F + O,-207
methyl,CCSCC(F)(F)F,CCS(=O)CC(F)(F)F + O,-206
aminomethyl,NCCSCC(F)(F)F,NCCS(=O)CC(F)(F)F + O,-205
phenyl,FC(F)(F)CSCc1ccccc1,O=S(Cc1ccccc1)CC(F)(F)F + O,-205
4-chlorophenyl,FC(F)(F)CSCc1ccc(Cl)cc1,O=S(Cc1ccc(Cl)cc1)CC(F)(F)F + O,-205
hydroxy,OCSCC(F)(F)F,O=S(CO)CC(F)(F)F + O,-205
methoxymethyl,COCCSCC(F)(F)F,COCCS(=O)CC(F)(F)F + O,-204
H,CSCC(F)(F)F,CS(=O)CC(F)(F)F + O,-204
amino,NCSCC(F)(F)F,NCS(=O)CC(F)(F)F + O,-204
cyclopropyl,FC(F)(F)CSCC1CC1,O=S(CC1CC1)CC(F)(F)F + O,-203
acetamido,CC(=O)NCSCC(F)(F)F,CC(=O)NCS(=O)CC(F)(F)F + O,-203
acetyl,CC(=O)CSCC(F)(F)F,CC(=O)CS(=O)CC(F)(F)F + O,-202
isopropyl,CC(C)CSCC(F)(F)F,CC(C)CS(=O)CC(F)(F)F + O,-202
methoxycarbonyl,COC(=O)CSCC(F)(F)F,COC(=O)CS(=O)CC(F)(F)F + O,-202
benzyl,FC(F)(F)CSCCc1ccccc1,O=S(CCc1ccccc1)CC(F)(F)F + O,-201
methoxy,COCSCC(F)(F)F,COCS(=O)CC(F)(F)F + O,-191
acetoxy,CC(=O)OCSCC(F)(F)F,CC(=O)OCS(=O)CC(F)(F)F + O,-185
nitro,O=[N+]([O-])CSCC(F)(F)F,O=[N+]([O-])CS(=O)CC(F)(F)F + O,-182

Proton affinity (±1.5 kJ/mol)

substituent,molecule,product,proton affinity (kJ/mol)
cyano,N#CC1C=N1,N#CC1C=[NH+]1,729
methylsulfonyl,CS(=O)(=O)C1C=N1,CS(=O)(=O)C1C=[NH+]1,760
trifluoromethoxy,FC(F)(F)OC1C=N1,FC(F)(F)OC1C=[NH+]1,768
formyl,O=CC1C=N1,O=CC1C=[NH+]1,773
difluoromethyl,FC(F)C1C=N1,FC(F)C1C=[NH+]1,776
carboxy,O=C(O)C1C=N1,O=C(O)C1C=[NH+]1,779
cyanomethyl,N#CCC1C=N1,N#CCC1C=[NH+]1,788
methoxycarbonyl,COC(=O)C1C=N1,COC(=O)C1C=[NH+]1,795
ethynyl,C#CC1C=N1,C#CC1C=[NH+]1,795
4-nitrophenyl,O=[N+]([O-])c1ccc(C2C=N2)cc1,O=[N+]([O-])c1ccc(C2C=[NH+]2)cc1,796
H,C1=NC1,C1=[NH+]C1,804
fluoromethyl,FCC1C=N1,FCC1C=[NH+]1,807
4-(trifluoromethyl)phenyl,FC(F)(F)c1ccc(C2C=N2)cc1,FC(F)(F)c1ccc(C2C=[NH+]2)cc1,809
silyl,[SiH3]C1C=N1,[SiH3]C1C=[NH+]1,815
4-chlorophenyl,Clc1ccc(C2C=N2)cc1,Clc1ccc(C2C=[NH+]2)cc1,823
methyl,CC1C=N1,CC1C=[NH+]1,827
hydroxymethyl,OCC1C=N1,OCC1C=[NH+]1,833
cyclobutyl,C1=NC1C1CCC1,C1=[NH+]C1C1CCC1,839
tert-butyl,CC(C)(C)C1C=N1,CC(C)(C)C1C=[NH+]1,842
2-hydroxyethyl,OCCC1C=N1,OCCC1C=[NH+]1,858